Bonds broken and formed, computed (isolated molecules, 298.15 K, bond dissociation enthalpies in kJ/mol, from a machine-learned potential, ±2 kJ/mol):

CCC=CCCO + hydrogen fluoride, F → CCC=CCCF + water, O
Broken: C-O in CCC=CCCO 400.2, F-H in hydrogen fluoride, F 570.3
Formed: C-F in CCC=CCCF 473.7, O-H in water, O 496.4
ΔH = 970.5 - 970.1 = 0.4 kJ/mol

C=NCCN + chlorine, ClCl → C=NCl + NCCCl
Broken: N-C in C=NCCN 313.3, Cl-Cl in chlorine, ClCl 242.0
Formed: N-Cl in C=NCl 220.1, C-Cl in NCCCl 359.6
ΔH = 555.3 - 579.7 = -24.4 kJ/mol

CCc1cccc(NC(=O)CC#N)c1 + hydrogen bromide, Br → bromoethane, CCBr + N#CCC(=O)Nc1ccccc1
Broken: C-C in CCc1cccc(NC(=O)CC#N)c1 429.2, Br-H in hydrogen bromide, Br 364.7
Formed: C-Br in bromoethane, CCBr 296.5, C-H in N#CCC(=O)Nc1ccccc1 471.9
ΔH = 793.9 - 768.4 = 25.5 kJ/mol

C#CN1CCOC(Cc2ccccc2)C1 + methane, C → CN1CCOC(Cc2ccccc2)C1 + acetylene, C#C
Broken: N-C in C#CN1CCOC(Cc2ccccc2)C1 479.1, C-H in methane, C 438.0
Formed: N-C in CN1CCOC(Cc2ccccc2)C1 337.3, C-H in acetylene, C#C 557.2
ΔH = 917.1 - 894.5 = 22.6 kJ/mol

CC(C)c1nccc(N(C)C)n1 + chloromethane, CCl → trimethylamine, CN(C)C + CC(C)c1nccc(Cl)n1
Broken: N-C in CC(C)c1nccc(N(C)C)n1 411.2, C-Cl in chloromethane, CCl 349.7
Formed: N-C in trimethylamine, CN(C)C 329.9, C-Cl in CC(C)c1nccc(Cl)n1 384.8
ΔH = 760.9 - 714.7 = 46.2 kJ/mol

C=Cc1nc(Br)c[nH]1 + ammonia, N → Nc1nc(Br)c[nH]1 + ethylene, C=C
Broken: C-C in C=Cc1nc(Br)c[nH]1 515.9, N-H in ammonia, N 448.6
Formed: C-N in Nc1nc(Br)c[nH]1 464.3, C-H in ethylene, C=C 462.1
ΔH = 964.5 - 926.4 = 38.1 kJ/mol